## Geometry and vibrations (calculated, isolated molecules, Å, at the energy minimum)

### CP(C)c1noc(NC(=O)c2ccc[nH]2)n1, C9H11N4O2P

Harmonic vibrations (cm^-1): 25, 35, 57, 74, 113, 124, 161, 180, 188, 193, 196, 231, 269, 307, 340, 367, 403, 466, 553, 592, 615, 642, 655, 685, 689, 737, 737, 762, 767, 797, 833, 871, 874, 882, 895, 899, 912, 930, 958, 973, 1012, 1056, 1077, 1098, 1165, 1182, 1270, 1301, 1314, 1322, 1337, 1381, 1442, 1463, 1465, 1474, 1476, 1478, 1490, 1511, 1559, 1591, 1653, 1735, 3036, 3043, 3128, 3134, 3135, 3143, 3253, 3268, 3277, 3411, 3585
Zero-point energy: 127.6 kcal/mol
Entropy at 298.15 K (vibrations below 60 cm^-1 counted as 60): 525.2 J/(mol K)
Rotational constants (GHz): 0.876, 0.277, 0.216

27
CP(C)c1noc(NC(=O)c2ccc[nH]2)n1 C9H11N4O2P
H -1.091 1.337 3.003
C -4.156 -0.207 0.087
H -4.984 -1.005 -1.818
C -2.831 -0.605 -1.676
H 1.485 -1.633 -1.512
C 0.087 0.908 1.450
H -1.055 0.015 -0.684
O 1.105 1.333 2.198
O -3.272 0.847 2.598
H 4.725 1.407 -0.095
C -2.849 0.122 0.424
P 2.834 0.356 -1.183
N -2.061 -0.130 -0.671
N 0.435 0.499 0.265
C -4.143 -0.667 -1.239
C 2.534 -1.454 -1.283
H 4.517 -0.247 0.503
N -1.122 0.980 2.059
H -4.998 -0.110 0.749
H 3.133 -1.857 -2.099
C 4.479 0.387 -0.381
C -2.458 0.650 1.718
N 2.270 1.172 1.397
H -2.398 -0.864 -2.626
C 1.805 0.685 0.284
H 2.794 -1.966 -0.358
H 5.215 0.046 -1.109

### CP(C)c1noc(NNC(C)(C)C(=O)O)n1, C8H15N4O3P

Harmonic vibrations (cm^-1): 25, 29, 45, 56, 74, 102, 126, 176, 180, 191, 201, 210, 230, 248, 255, 271, 277, 300, 344, 363, 390, 413, 458, 530, 564, 596, 606, 638, 686, 689, 736, 742, 769, 784, 792, 833, 851, 893, 895, 911, 930, 966, 972, 1000, 1004, 1037, 1044, 1154, 1176, 1237, 1241, 1294, 1302, 1318, 1334, 1378, 1392, 1402, 1425, 1446, 1463, 1466, 1474, 1480, 1486, 1495, 1503, 1512, 1524, 1538, 1674, 1796, 3035, 3041, 3043, 3058, 3123, 3125, 3130, 3140, 3140, 3141, 3149, 3154, 3496, 3571, 3763
Zero-point energy: 154.5 kcal/mol
Entropy at 298.15 K (vibrations below 60 cm^-1 counted as 60): 569.4 J/(mol K)
Rotational constants (GHz): 1.375, 0.184, 0.174

31
CP(C)c1noc(NNC(C)(C)C(=O)O)n1 C8H15N4O3P
H -0.842 2.090 4.947
O -0.338 0.033 -1.271
O -1.294 2.232 4.105
C 3.209 -2.812 -2.389
N -0.025 -0.032 1.019
H 2.959 -1.676 -5.243
H 4.022 -3.275 -2.946
H 1.906 -0.296 -4.912
P 3.050 -1.060 -2.920
C -3.316 1.033 2.260
H 3.457 -2.836 -1.330
H -3.551 0.100 2.775
C 0.439 -0.258 -0.234
H -0.421 2.551 1.116
H 1.365 -1.928 -4.487
O -0.493 0.166 3.793
C 1.592 -0.644 -1.913
C -1.117 1.114 3.383
H -3.680 1.861 2.863
H -1.709 -0.836 1.665
N -1.411 0.022 1.214
C -1.814 1.166 2.026
H -1.996 2.440 0.324
H 2.290 -3.373 -2.557
H -3.823 1.038 1.297
N 0.461 -0.243 -2.424
C 2.229 -1.268 -4.544
H 0.540 -0.404 1.768
N 1.634 -0.680 -0.535
H -1.830 3.316 1.861
C -1.491 2.458 1.288

### CP(C)c1noc([Si](C)(C)CC(N)=O)n1, C8H16N3O2PSi

Harmonic vibrations (cm^-1): 17, 38, 48, 63, 81, 85, 113, 131, 144, 149, 162, 170, 184, 190, 196, 211, 245, 262, 285, 343, 354, 408, 426, 462, 489, 542, 604, 660, 670, 689, 708, 714, 733, 737, 747, 754, 790, 833, 837, 858, 866, 876, 893, 897, 930, 973, 1000, 1012, 1082, 1166, 1192, 1203, 1265, 1296, 1302, 1320, 1336, 1373, 1446, 1454, 1458, 1464, 1464, 1465, 1468, 1471, 1475, 1480, 1531, 1649, 1755, 3033, 3035, 3036, 3042, 3056, 3119, 3121, 3122, 3123, 3126, 3127, 3132, 3138, 3142, 3523, 3692
Zero-point energy: 151.9 kcal/mol
Entropy at 298.15 K (vibrations below 60 cm^-1 counted as 60): 596.7 J/(mol K)
Rotational constants (GHz): 0.785, 0.273, 0.229

31
CP(C)c1noc([Si](C)(C)CC(N)=O)n1 C8H16N3O2PSi
H -3.488 -0.107 -0.309
H 3.780 -1.149 -2.443
H -4.063 1.548 -0.150
H 3.881 -0.626 0.090
H 2.873 -2.473 -3.195
Si -1.630 1.450 0.137
O 0.028 0.493 -1.929
H -1.148 3.347 -1.361
C -2.220 -0.132 2.394
H -0.462 1.117 2.265
P 2.426 -2.395 -0.815
C 3.447 -2.178 -2.319
H -3.275 1.032 -1.649
C -0.282 0.354 -0.632
O -3.359 -0.127 2.826
H -1.946 3.888 0.118
H 4.312 -2.836 -2.238
C -1.194 3.206 -0.281
C 3.488 -1.579 0.442
C -1.516 1.138 1.981
C -3.265 0.930 -0.563
N 0.436 -0.564 -0.046
N 1.059 -0.428 -2.208
N -1.497 -1.270 2.230
C 1.256 -1.022 -1.065
H 2.909 -1.420 1.350
H -0.227 3.485 0.138
H 4.316 -2.246 0.678
H -1.978 -2.138 2.380
H -2.003 1.963 2.500
H -0.656 -1.261 1.673

### CP(C)c1noc2c1C[C@H](O[C@H]1C[C@H](N)C[C@@H]1NO)C2, C13H22N3O3P

Harmonic vibrations (cm^-1): 20, 28, 34, 40, 62, 95, 114, 118, 128, 157, 181, 203, 206, 207, 216, 227, 238, 261, 280, 317, 334, 357, 371, 374, 428, 446, 453, 465, 506, 551, 573, 610, 630, 687, 689, 702, 735, 745, 779, 830, 832, 849, 853, 871, 892, 893, 904, 928, 936, 945, 950, 971, 1002, 1022, 1032, 1042, 1050, 1077, 1091, 1110, 1134, 1138, 1152, 1159, 1195, 1218, 1223, 1244, 1247, 1256, 1272, 1280, 1298, 1310, 1317, 1329, 1333, 1344, 1359, 1365, 1373, 1392, 1406, 1415, 1422, 1427, 1462, 1464, 1472, 1475, 1478, 1482, 1489, 1498, 1503, 1505, 1658, 1660, 2989, 3030, 3031, 3033, 3039, 3040, 3045, 3047, 3052, 3080, 3100, 3110, 3114, 3115, 3123, 3125, 3130, 3143, 3457, 3494, 3577, 3834
Zero-point energy: 221.7 kcal/mol
Entropy at 298.15 K (vibrations below 60 cm^-1 counted as 60): 625.8 J/(mol K)
Rotational constants (GHz): 0.684, 0.125, 0.114

42
CP(C)c1noc2c1C[C@H](O[C@H]1C[C@H](N)C[C@@H]1NO)C2 C13H22N3O3P
C -0.012 -2.792 1.494
H 1.735 -2.669 5.246
C -2.158 4.859 -3.754
H -0.016 1.750 0.394
C -1.261 2.512 -2.531
H 0.631 -4.533 0.705
H -2.634 5.832 -3.630
C 1.127 -1.891 0.941
O -0.506 -3.667 -0.618
H -1.028 4.317 -0.180
N -0.868 2.227 -3.757
C -1.186 4.868 -1.107
C 2.209 -1.932 2.009
C -0.087 0.680 -2.389
H -1.670 1.137 0.344
N 2.284 -2.539 4.406
N -0.248 -4.025 0.755
O -0.102 1.034 -3.673
H 0.919 -1.146 3.524
H -0.968 -1.019 -0.282
H 1.648 -0.263 -1.562
C -0.713 1.131 -0.175
C -0.139 -0.305 -0.286
O 0.706 -0.537 0.817
H 0.893 -4.118 2.946
H 1.474 -2.257 -0.028
H -0.226 5.039 -1.592
H 2.973 -1.830 4.624
H -2.666 4.325 -4.553
C 0.398 -3.142 2.930
C 1.433 -2.090 3.310
H -1.113 4.991 -4.028
H -0.943 -2.226 1.479
H 2.844 -1.048 1.967
P -2.343 3.931 -2.187
H -1.640 5.826 -0.855
H -0.454 -3.190 3.607
H 0.421 -1.416 -2.120
C -0.783 1.533 -1.614
H 2.835 -2.818 1.879
H -1.342 -4.103 -0.790
C 0.575 -0.438 -1.669

### CP(C)c1noc2c1C[C@H](O[C@H]1C[C@@H](N)C[C@@H]1NO)C2, C13H22N3O3P

Harmonic vibrations (cm^-1): 21, 27, 36, 43, 64, 100, 116, 119, 130, 163, 180, 202, 205, 207, 217, 238, 243, 260, 269, 327, 356, 366, 369, 383, 405, 438, 450, 477, 505, 555, 581, 631, 670, 687, 689, 735, 742, 759, 788, 827, 830, 835, 853, 855, 892, 893, 914, 928, 934, 936, 940, 970, 993, 1007, 1027, 1040, 1050, 1074, 1087, 1092, 1124, 1130, 1150, 1155, 1193, 1198, 1218, 1228, 1245, 1255, 1278, 1279, 1310, 1313, 1317, 1324, 1333, 1345, 1348, 1366, 1368, 1376, 1398, 1422, 1427, 1434, 1462, 1464, 1471, 1472, 1475, 1478, 1488, 1494, 1498, 1505, 1656, 1675, 3031, 3033, 3035, 3038, 3041, 3044, 3046, 3051, 3075, 3082, 3100, 3112, 3116, 3124, 3126, 3130, 3133, 3144, 3453, 3487, 3569, 3834
Zero-point energy: 221.9 kcal/mol
Entropy at 298.15 K (vibrations below 60 cm^-1 counted as 60): 623.0 J/(mol K)
Rotational constants (GHz): 0.664, 0.134, 0.122

42
CP(C)c1noc2c1C[C@H](O[C@H]1C[C@@H](N)C[C@@H]1NO)C2 C13H22N3O3P
H -0.581 4.208 -0.968
P -2.666 3.610 -2.065
H -3.435 5.124 -3.768
H -0.956 -0.897 0.490
H 0.872 -1.016 -1.901
H -1.315 5.597 -1.766
C -0.976 0.027 -2.184
H -1.921 -3.720 1.164
H -2.286 3.953 -4.465
C 1.349 -1.911 0.981
H 3.431 -1.277 0.931
C -0.153 -0.400 -0.059
H -3.951 3.468 -4.113
H 0.451 1.682 -0.168
O 1.070 -0.557 0.626
C 2.794 -1.979 1.468
H -0.247 -1.596 2.408
H -1.081 1.446 0.677
H -0.557 -2.003 -1.533
H 3.591 -2.055 3.503
H 1.054 -2.209 4.315
C -1.176 1.163 -1.490
H 1.755 -3.579 3.450
C 0.493 -2.367 2.194
C -1.951 1.967 -2.374
H 1.167 -2.554 0.117
H 1.822 0.114 2.712
H 3.367 0.213 3.167
H 0.442 -4.335 1.757
C 1.476 -2.525 3.365
C -1.089 4.537 -1.874
C -3.119 4.082 -3.775
O -1.049 -3.489 0.835
N -0.231 -3.618 2.015
N 2.510 -0.299 3.332
H -0.428 4.394 -2.729
O -1.552 0.056 -3.384
C -0.145 -0.997 -1.501
H 3.179 -2.988 1.303
N -2.185 1.322 -3.500
C 2.705 -1.704 2.975
C -0.480 1.111 -0.167